Reaction energies, computed (isolated molecules, 298.15 K, machine-learned potential, ±0.04 eV):

reaction	type	ΔH (eV)	Gibbs energy of reaction (eV)
CC(=O)OC1C(=O)OCC1Cc1ccccc1[N+](=O)[O-] + O (water) -> CC(=O)OC1C(=O)OCC1Cc1ccccc1 + O[N+](=O)[O-] (nitric acid)	reverse of the nitration of the aromatic ring with nitric acid	1.269	1.208
CC(=O)OC1C(=O)OCC1Cc1ccc([N+](=O)[O-])cc1 + O (water) -> CC(=O)OC1C(=O)OCC1Cc1ccccc1 + O[N+](=O)[O-] (nitric acid)	reverse of the nitration of the aromatic ring with nitric acid	1.344	1.296
CC (ethane) + O=COC1CCOC1=O -> CC(=O)OC1CCOC1=O + C (methane)	reverse of the exchange of groups with methane	-0.458	-0.453
O=C(CCl)OC1CCOC1=O + Cl (hydrogen chloride) -> CC(=O)OC1CCOC1=O + ClCl (chlorine)	reverse of the chlorination of a saturated carbon	0.975	0.935